# Geometry and vibrations (computed, gas phase, Å, at the energy minimum)

## N#Cc1nc(OC(=O)[C@@H]2C[C@H]3CCCNCC[C@@H]32)oc1N, C14H18N4O3

Vibrational wavenumbers, cm⁻¹: 18, 25, 39, 63, 74, 100, 125, 130, 152, 175, 206, 224, 238, 249, 266, 287, 300, 318, 331, 364, 370, 420, 450, 478, 504, 506, 545, 555, 609, 624, 638, 661, 675, 699, 720, 729, 731, 801, 824, 836, 864, 878, 880, 909, 915, 945, 987, 1000, 1006, 1029, 1040, 1049, 1068, 1080, 1115, 1121, 1138, 1149, 1175, 1187, 1192, 1204, 1209, 1240, 1256, 1259, 1268, 1280, 1292, 1294, 1313, 1341, 1345, 1369, 1385, 1386, 1399, 1404, 1411, 1422, 1458, 1479, 1481, 1484, 1488, 1502, 1512, 1518, 1626, 1665, 1716, 1838, 2278, 2949, 3014, 3023, 3031, 3034, 3034, 3054, 3061, 3065, 3067, 3076, 3088, 3095, 3113, 3135, 3563, 3564, 3669
Zero-point energy: 840.6 kJ/mol
Entropy at 298.15 K (vibrations below 60 cm^-1 counted as 60): 591.6 J/(mol K)
Rotational constants (GHz): 0.680, 0.145, 0.129

39
N#Cc1nc(OC(=O)[C@@H]2C[C@H]3CCCNCC[C@@H]32)oc1N
N 1.7784 -2.8900 1.1237
H 2.2238 1.6848 -0.0431
H 3.4932 -2.6465 4.9527
H -3.6634 0.8733 -3.1888
N 3.4790 -3.3802 4.2628
C 2.3078 -1.7819 1.4663
C -2.8100 1.5064 -2.9050
H 0.5193 3.4624 0.2893
H -2.7968 2.3535 -3.5934
C 1.7181 -5.1006 2.2828
O 0.5531 -0.0053 2.0957
H -1.3486 3.3574 -1.5691
H -1.4145 1.1134 0.4959
H 3.1953 -4.2693 4.6416
C -0.0094 -0.2886 -1.4582
C 2.8362 -3.0515 3.1045
C 0.2345 2.4975 0.7074
N 1.4307 -6.2141 2.4312
N -1.5285 0.8296 -3.0485
O 2.9821 -1.7832 2.6521
H -0.0304 -1.0195 -0.6448
C 0.2212 1.1173 -0.9396
C 1.2126 1.4033 0.2396
H -1.3665 0.6078 -4.0188
H 0.0762 2.5876 1.7792
O 2.2983 -0.6201 0.7970
C -1.8780 2.7467 -0.8316
C -3.0596 2.0310 -1.4914
H -1.4055 -1.2781 -2.7830
H -2.1487 -0.3910 -1.4753
C 1.2678 0.2475 1.1736
H 0.8134 -0.5755 -2.1166
C -0.8836 1.8369 -0.1299
H -3.3861 1.2190 -0.8373
H 0.5067 1.7681 -1.7646
H -2.2735 3.4349 -0.0791
H -3.9097 2.7126 -1.5575
C -1.3415 -0.3515 -2.2073
C 2.1068 -3.7441 2.1874

## N#Cc1nc(OC(=O)[C@@H]2C[C@H]3CCCNCC[C@H]32)oc1N, C14H18N4O3

Vibrational wavenumbers, cm⁻¹: 17, 20, 34, 48, 67, 94, 127, 143, 151, 188, 212, 218, 235, 257, 266, 269, 290, 330, 352, 366, 393, 409, 455, 475, 495, 504, 528, 561, 606, 616, 637, 676, 683, 717, 719, 722, 774, 794, 827, 835, 838, 865, 896, 916, 932, 952, 981, 1005, 1013, 1025, 1031, 1047, 1058, 1068, 1112, 1118, 1138, 1158, 1169, 1184, 1203, 1209, 1220, 1238, 1257, 1261, 1269, 1275, 1290, 1299, 1314, 1344, 1346, 1362, 1384, 1388, 1403, 1409, 1413, 1421, 1457, 1479, 1479, 1488, 1495, 1502, 1509, 1512, 1627, 1666, 1717, 1845, 2279, 2953, 2996, 3010, 3020, 3036, 3045, 3049, 3058, 3063, 3069, 3070, 3081, 3085, 3092, 3133, 3562, 3566, 3668
Zero-point energy: 840.6 kJ/mol
Entropy at 298.15 K (vibrations below 60 cm^-1 counted as 60): 591.8 J/(mol K)
Rotational constants (GHz): 0.775, 0.128, 0.116

39
N#Cc1nc(OC(=O)[C@@H]2C[C@H]3CCCNCC[C@H]32)oc1N
C -1.0855 -0.1764 1.4390
H 4.2346 1.5699 -2.9166
C 3.0925 1.3699 0.3872
C 1.3465 0.1986 -2.6410
O -1.4157 -1.4089 0.8622
H 4.9406 1.7142 -0.6401
C 0.6491 0.6407 -0.2537
H 3.7062 2.9227 -0.9526
N 2.1691 1.4007 -2.5947
H 1.4630 2.7017 -0.0125
H 3.5251 1.8608 1.2633
C -4.5130 -2.4652 1.7681
H 0.4076 -1.1939 -1.3186
H 0.3784 0.4784 -3.0592
H 1.5710 1.3434 2.6143
H -6.2417 -3.0645 2.5604
O -1.9077 0.4960 1.9810
H 3.2513 0.2973 0.5417
C 0.9194 1.4311 1.7467
H -0.2318 1.1534 -0.6480
C -2.7250 -1.6985 0.8790
C -4.7638 -2.0326 0.5022
N -5.2490 -3.0980 2.7280
C 3.8732 1.8491 -0.8352
C -6.0151 -2.0567 -0.1567
H 2.0634 -0.8359 -0.8897
C 1.1376 -0.3835 -1.2527
O -3.1986 -2.2639 2.0267
H 0.9498 -0.7548 1.4102
C 1.6042 1.6973 0.3815
N -7.0715 -2.1041 -0.6320
C 3.5505 1.1749 -2.1628
C 0.3456 0.1241 1.1857
H 2.1617 1.8391 -3.5025
H 1.7738 -0.5789 -3.2908
H 3.7582 0.1007 -2.0952
H 0.1234 2.1407 1.9623
N -3.5750 -1.5402 -0.0574
H -5.0023 -2.8487 3.6724